Bond dissociation enthalpies (computed, gas phase, 298.15 K, from a machine-learned potential, ±0.5 kcal/mol):

O=CCN=CCC(=O)O:

bond  radicals formed                            bond dissociation enthalpy (kcal/mol)
O-H   [O]C(=O)CC=NCC=O + hydrogen atom ([H])     110.9
C-O   O=[C]CC=NCC=O + hydroxyl radical ([OH])    109.7
C-H   O=CCN=[C]CC(=O)O + hydrogen atom ([H])     99.0
C-H   O=[C]CN=CCC(=O)O + hydrogen atom ([H])     89.9
C-C   [CH]=NCC=O + [CH2]C(=O)O                   86.3
C-H   O=CCN=C[CH]C(=O)O + hydrogen atom ([H])    86.3
C-H   O=C[CH]N=CCC(=O)O + hydrogen atom ([H])    82.4
C-C   [CH2]C=NCC=O + O=[C]O                      80.6
C-C   formyl radical ([CH]=O) + [CH2]N=CCC(=O)O  70.6
C-N   [CH2]C=O + [N]=CCC(=O)O                    67.7

CC(=O)CC=CC(O)[Si](C)(C)C:

bond  radicals formed                                      bond dissociation enthalpy (kcal/mol)
C-H   CC(=O)C[C]=CC(O)[Si](C)(C)C + hydrogen atom ([H])    107.5
C-H   CC(=O)CC=[C]C(O)[Si](C)(C)C + hydrogen atom ([H])    106.9
C-H   [CH2][Si](C)(C)C(O)C=CCC(C)=O + hydrogen atom ([H])  101.0
C-C   [CH2]C(C)=O + [CH]=CC(O)[Si](C)(C)C                  96.4
C-H   [CH2]C(=O)CC=CC(O)[Si](C)(C)C + hydrogen atom ([H])  96.1
C-C   [CH]=CCC(C)=O + C[Si](C)(C)[CH]O                     94.9
O-H   CC(=O)CC=CC([O])[Si](C)(C)C + hydrogen atom ([H])    93.7
C-Si  CC(=O)CC=CC(O)[Si](C)C + methyl radical ([CH3])      93.2
C-C   methyl radical ([CH3]) + C[Si](C)(C)C(O)C=CC[C]=O    85.1
C-H   CC(=O)[CH]C=CC(O)[Si](C)(C)C + hydrogen atom ([H])   80.1
C-O   CC(=O)CC=C[CH][Si](C)(C)C + hydroxyl radical ([OH])  77.4
C-H   CC(=O)CC=C[C](O)[Si](C)(C)C + hydrogen atom ([H])    75.9
C-C   acetyl radical (C[C]=O) + [CH2]C=CC(O)[Si](C)(C)C    69.0
C-Si  CC(=O)CC=C[CH]O + C[Si](C)C                          66.9

COC1CCC(c2ccc(N)cc2)C1=O:

bond  radicals formed                                     bond dissociation enthalpy (kcal/mol)
C-H   COC1CCC(c2c[c]c(N)cc2)C1=O + hydrogen atom ([H])    113.0
C-H   COC1CCC(c2[c]cc(N)cc2)C1=O + hydrogen atom ([H])    112.5
C-N   COC1CCC(c2cc[c]cc2)C1=O + amino radical ([NH2])     104.1
C-H   COC1[CH]CC(c2ccc(N)cc2)C1=O + hydrogen atom ([H])   100.0
C-H   COC1C[CH]C(c2ccc(N)cc2)C1=O + hydrogen atom ([H])   98.9
C-H   [CH2]OC1CCC(c2ccc(N)cc2)C1=O + hydrogen atom ([H])  97.0
C-C   COC1CC[CH]C1=O + Nc1cc[c]cc1                        94.2
N-H   COC1CCC(c2ccc([NH])cc2)C1=O + hydrogen atom ([H])   90.2
C-H   CO[C]1CCC(c2ccc(N)cc2)C1=O + hydrogen atom ([H])    81.1
C-O   methyl radical ([CH3]) + Nc1ccc(C2CCC([O])C2=O)cc1  80.1
C-H   COC1CC[C](c2ccc(N)cc2)C1=O + hydrogen atom ([H])    76.9
C-O   methoxy radical (C[O]) + Nc1ccc(C2CC[CH]C2=O)cc1    76.7